# Tautomers (calculated, isolated molecules, 298.15 K, from a machine-learned potential, ±1.9 kJ/mol)

tautomer A	tautomer B	ΔH (A to B) (kJ/mol)	ΔG (A to B) (kJ/mol)	B at equilibrium (%)
CSc1cnc(=O)[nH]c1	CSc1cnc(O)nc1	-11	-10	98
C=C(O)Oc1cnc(SC)nc1	CSc1ncc(OC(C)=O)cn1	-110	-113	>99
CC1=CNC(=C(C)C)N=C1	Cc1cnc(C(C)C)nc1	-99	-97	>99
C=c1cnc(=C(N)O)nc1	Cc1cnc(C(N)=O)nc1	-115	-122	>99
Cc1cnc(C(=N)O)nc1	Cc1cnc(C(N)=O)nc1	-44	-47	>99